**Computed bond lengths and angles of C=C(/C=C\c1ccc(F)cc1)CN (isolated molecules, atoms numbered as in the SMILES, hydrogens last)**

{"bond": "C1=C2", "length_angstrom": 1.343}
{"bond": "C2-C3", "length_angstrom": 1.471}
{"bond": "C3=C4", "length_angstrom": 1.345}
{"bond": "C4-C5", "length_angstrom": 1.474}
{"bond": "C5:C6", "length_angstrom": 1.397}
{"bond": "C6:C7", "length_angstrom": 1.390}
{"bond": "C7:C8", "length_angstrom": 1.383}
{"bond": "C8-F9", "length_angstrom": 1.342}
{"bond": "C8:C10", "length_angstrom": 1.383}
{"bond": "C10:C11", "length_angstrom": 1.389}
{"bond": "C2-C12", "length_angstrom": 1.515}
{"bond": "C12-N13", "length_angstrom": 1.459}
{"bond": "C11:C5", "length_angstrom": 1.399}

{"angle": "C1-C2-C3", "value_degrees": 118.1}
{"angle": "C1-C2-C12", "value_degrees": 119.4}
{"angle": "C3-C2-C12", "value_degrees": 122.3}
{"angle": "C2-C3-C4", "value_degrees": 130.6}
{"angle": "C3-C4-C5", "value_degrees": 128.5}
{"angle": "C4-C5-C6", "value_degrees": 121.3}
{"angle": "C4-C5-C11", "value_degrees": 120.1}
{"angle": "C6-C5-C11", "value_degrees": 118.4}
{"angle": "C5-C6-C7", "value_degrees": 121.1}
{"angle": "C6-C7-C8", "value_degrees": 118.5}
{"angle": "C7-C8-F9", "value_degrees": 118.9}
{"angle": "C7-C8-C10", "value_degrees": 122.2}
{"angle": "F9-C8-C10", "value_degrees": 118.8}
{"angle": "C8-C10-C11", "value_degrees": 118.4}